# Interaction energies of thiophene, c1ccsc1 and phenol, Oc1ccccc1, S···C, computed (gas phase, molecules kept rigid in the shapes that they have in contact, zero with the same shapes far apart, from a machine-learned potential, ±0.1 kcal/mol)

| distance (Å) | interaction energy (kcal/mol) |
| --- | --- |
| 3.61 | -2.8 |
| 3.81 | -4.9 |
| 4.01 | -5.4 |
| 4.21 | -5.1 |
| 4.41 | -4.5 |
| 4.71 | -3.5 |
| 5.01 | -2.7 |
| 5.51 | -1.7 |
| 6.01 | -1.0 |
| 7.01 | -0.4 |
| 8.01 | -0.2 |
| 10.01 | -0.1 |